## Geometry and vibrations, calculated (gas phase, Å, at the energy minimum)

### CS(=O)(=O)C#Cc1ccccc1OC[C@@H]1CC[C@@H]2CCC[C@H]21, C18H22O3S

44
C18H22O3S
H -3.783 1.526 -3.187
H 0.877 1.683 1.218
C 3.277 2.336 0.521
C 1.544 -0.943 1.130
H -1.005 1.110 -0.192
H 3.108 2.866 1.460
C -0.355 -2.387 1.140
C -2.324 -1.415 -1.625
S -2.739 -0.523 -3.022
O -1.526 -0.127 -3.666
C -1.988 -2.034 -0.640
C 3.375 0.800 0.775
C 0.067 -3.073 2.275
C -1.909 -4.472 2.175
O 0.314 -1.376 0.557
H 4.231 0.362 0.265
H -4.365 0.612 -1.763
H 0.992 -2.808 2.763
C -0.115 1.508 -0.677
C -0.713 -4.109 2.783
H -3.258 -4.051 0.553
H 0.020 0.958 -1.609
H 1.002 4.100 0.542
C -1.568 -2.746 0.519
H 3.504 0.597 1.840
O -3.731 -1.257 -3.739
C 1.128 1.388 0.188
H 2.315 2.154 -1.386
C 2.048 2.461 -0.367
H -2.504 -5.278 2.577
C -0.208 3.042 -0.949
H -1.057 3.491 -0.434
H 2.184 -0.212 -0.751
H 1.487 4.455 -1.114
C 2.045 0.180 0.260
C 1.129 3.667 -0.453
C -2.333 -3.788 1.045
C -3.493 0.913 -2.336
H -0.347 3.229 -2.013
H -0.374 -4.636 3.664
H -2.764 1.430 -1.719
H 1.372 -0.591 2.153
H 2.252 -1.776 1.161
H 4.186 2.736 0.076

Frequencies (harmonic, cm-1): 23, 28, 32, 39, 53, 67, 81, 97, 115, 126, 151, 171, 204, 216, 232, 242, 260, 275, 325, 328, 364, 395, 431, 460, 475, 492, 502, 510, 526, 559, 572, 586, 591, 620, 643, 667, 750, 764, 764, 779, 786, 825, 850, 866, 876, 897, 923, 939, 946, 961, 976, 982, 982, 989, 995, 1002, 1035, 1058, 1069, 1072, 1090, 1125, 1138, 1143, 1161, 1176, 1181, 1187, 1199, 1227, 1240, 1241, 1252, 1274, 1286, 1290, 1297, 1306, 1314, 1317, 1319, 1325, 1327, 1331, 1354, 1359, 1367, 1390, 1400, 1415, 1435, 1457, 1463, 1488, 1491, 1493, 1503, 1511, 1514, 1520, 1533, 1624, 1647, 2245, 2956, 2990, 2999, 3036, 3038, 3039, 3049, 3050, 3056, 3058, 3059, 3087, 3091, 3102, 3110, 3113, 3164, 3180, 3190, 3200, 3216, 3222
Zero-point energy: 230.9 kcal/mol
Entropy at 298.15 K (vibrations below 60 cm^-1 counted as 60): 634.1 J/(mol K)
Rotational constants (GHz): 0.258, 0.217, 0.127

### CS(=O)(=O)C#Cc1ccccc1OC[C@@H]1CC[C@H]2CCC[C@H]21, C18H22O3S

44
C18H22O3S
H -2.120 0.920 -2.878
C 3.120 0.534 0.665
H 0.562 -2.414 1.586
C 0.406 -1.899 0.633
C -2.531 1.009 -1.869
C -1.929 -2.834 0.344
C -2.735 -1.352 -1.382
O 1.592 5.255 0.055
H -4.143 0.153 -0.727
H 4.995 1.552 0.725
H -1.795 0.976 0.152
H -3.864 -3.103 -0.663
C 4.582 -1.784 1.109
H 2.708 -2.821 1.051
O 1.117 -0.664 0.633
S 0.774 4.101 -0.133
H -3.786 -1.754 0.464
H 6.315 -0.514 1.127
C -1.448 0.681 -0.844
H 0.781 -2.535 -0.175
H -2.931 2.017 -1.766
O 0.086 3.897 -1.369
H -2.620 -1.903 -2.317
H 5.145 -2.691 1.278
H -0.573 -1.122 -1.636
C 1.726 2.717 0.180
H -0.963 3.096 1.079
H -4.281 -0.199 -2.446
C -1.337 -0.847 -0.904
H -1.054 4.884 1.039
H -2.080 -3.308 1.315
C -3.219 -2.310 -0.286
C 4.507 0.592 0.803
C 2.458 -0.705 0.761
C 3.199 -1.863 0.979
C -3.571 -0.087 -1.627
H -1.465 -3.571 -0.319
C 5.242 -0.564 1.025
C 2.364 1.713 0.411
H -0.505 1.188 -1.031
C -1.051 -1.582 0.414
H 0.121 4.079 2.123
H -1.395 -0.961 1.248
C -0.403 4.022 1.174

Frequencies (harmonic, cm-1): 16, 24, 31, 36, 43, 52, 70, 110, 127, 128, 177, 210, 215, 225, 238, 252, 259, 321, 334, 340, 371, 390, 426, 459, 487, 495, 507, 527, 530, 548, 570, 571, 589, 604, 640, 654, 749, 764, 774, 780, 821, 855, 866, 876, 878, 907, 917, 933, 946, 961, 974, 982, 983, 988, 995, 1004, 1036, 1045, 1055, 1069, 1081, 1115, 1130, 1138, 1150, 1164, 1180, 1188, 1199, 1214, 1232, 1240, 1243, 1263, 1293, 1300, 1307, 1308, 1314, 1316, 1324, 1325, 1341, 1343, 1349, 1354, 1356, 1368, 1390, 1397, 1429, 1456, 1462, 1486, 1492, 1496, 1498, 1506, 1513, 1514, 1534, 1625, 1646, 2247, 3001, 3008, 3016, 3022, 3026, 3031, 3032, 3041, 3051, 3055, 3059, 3087, 3094, 3100, 3103, 3121, 3165, 3180, 3190, 3201, 3216, 3225
Zero-point energy: 231.0 kcal/mol
Entropy at 298.15 K (vibrations below 60 cm^-1 counted as 60): 628.8 J/(mol K)
Rotational constants (GHz): 0.258, 0.214, 0.124

### CC(C)(C)c1cncc(C(=O)O)c1, C10H13NO2

26
C10H13NO2
C -2.377 1.452 0.402
H 0.352 -1.725 -2.167
H 2.527 1.164 0.182
H -3.306 1.945 0.653
H 2.725 -1.885 -0.205
C -0.675 -0.178 0.851
N -1.754 1.870 -0.703
H 3.332 0.302 -1.136
C 1.122 -0.953 -2.168
H 1.954 -1.114 1.179
O -2.166 -0.900 3.155
C 1.309 -0.368 -0.764
H 0.832 -0.187 -2.887
H 1.063 -2.298 0.214
H -0.135 1.638 -1.923
O -3.712 0.646 2.671
C 2.383 0.725 -0.806
C -1.875 0.436 1.205
H 2.055 -1.401 -2.512
C -0.609 1.270 -1.021
C 1.783 -1.481 0.167
H 2.113 1.525 -1.495
C -0.006 0.236 -0.291
H -4.072 0.271 3.484
C -2.567 -0.023 2.432
H -0.298 -0.966 1.486

Frequencies (harmonic, cm-1): 40, 53, 125, 135, 164, 232, 249, 275, 290, 313, 330, 345, 381, 388, 428, 457, 516, 550, 553, 616, 641, 701, 727, 785, 818, 913, 934, 948, 957, 963, 972, 994, 1043, 1048, 1056, 1134, 1142, 1182, 1227, 1247, 1248, 1283, 1309, 1351, 1393, 1403, 1406, 1432, 1460, 1486, 1489, 1491, 1495, 1513, 1514, 1527, 1617, 1646, 1798, 3031, 3031, 3035, 3108, 3108, 3111, 3115, 3115, 3117, 3166, 3206, 3218, 3778
Zero-point energy: 135.6 kcal/mol
Entropy at 298.15 K (vibrations below 60 cm^-1 counted as 60): 457.3 J/(mol K)
Rotational constants (GHz): 1.530, 0.488, 0.402

### CS(=O)(=O)[C@@H]1CC[C@@H](O[C@@H]2SC[C@@H](S)[C@@H]3CCCC[C@@]23NN)C1, C15H28N2O3S3

51
C15H28N2O3S3
C 1.696 2.710 -0.112
H 0.053 0.235 -2.026
H -1.846 -0.085 -0.724
H 2.305 5.144 -1.507
C 0.789 -0.786 0.421
H 1.781 -5.819 1.136
H 2.402 1.050 1.132
C 1.475 1.479 0.749
H 0.779 5.192 -2.457
N -0.241 -0.593 -2.529
H 0.626 -0.780 1.507
H 1.079 -4.025 -0.705
C 2.011 -3.094 0.989
C 0.529 1.986 1.830
C -0.473 2.857 1.064
S 0.519 -5.379 1.196
H 2.392 3.374 0.402
C -2.812 -2.907 -0.669
H -1.199 -0.473 -2.824
C 0.834 -3.795 0.333
C -0.467 -2.981 0.380
S 2.416 -1.558 0.130
H -1.230 -4.299 -1.147
H -1.326 2.270 0.731
H -1.942 -4.540 0.435
H 2.099 2.453 -1.090
O 1.155 5.525 1.016
C -0.364 -1.566 -0.243
H 1.348 6.648 -1.596
H -2.690 -2.566 -1.698
H 0.051 1.182 2.388
H -3.728 -3.495 -0.625
O 0.817 0.520 -0.088
C 0.306 3.363 -0.179
H -1.515 -0.214 0.980
H -2.963 -2.047 1.287
C -1.616 -3.776 -0.272
H 2.905 -3.713 0.946
H -0.854 3.677 1.669
H -0.699 -2.828 1.442
H 1.099 2.591 2.536
H 0.742 -2.137 -1.838
C -2.898 -1.702 0.251
O -0.951 5.646 -0.293
H -3.801 -1.121 0.061
H -0.220 3.117 -1.100
H 1.793 -2.888 2.039
S 0.382 5.140 -0.133
N -0.182 -1.749 -1.692
C -1.670 -0.805 0.074
C 1.304 5.561 -1.580

Frequencies (harmonic, cm-1): 15, 21, 36, 52, 71, 78, 106, 115, 119, 130, 172, 178, 198, 200, 211, 217, 222, 246, 250, 267, 287, 302, 304, 319, 339, 361, 366, 382, 397, 415, 422, 448, 456, 501, 505, 525, 530, 573, 623, 655, 677, 752, 764, 771, 781, 789, 795, 804, 837, 850, 876, 885, 899, 904, 910, 924, 936, 942, 950, 960, 966, 974, 978, 1006, 1013, 1045, 1048, 1069, 1080, 1097, 1098, 1114, 1133, 1139, 1149, 1154, 1175, 1177, 1182, 1185, 1212, 1215, 1226, 1231, 1255, 1262, 1282, 1287, 1301, 1304, 1317, 1321, 1328, 1330, 1336, 1348, 1351, 1355, 1361, 1369, 1371, 1374, 1376, 1382, 1391, 1397, 1405, 1463, 1464, 1465, 1478, 1480, 1482, 1490, 1502, 1504, 1513, 1532, 1679, 2700, 2981, 2996, 3026, 3043, 3045, 3045, 3052, 3058, 3060, 3061, 3064, 3075, 3078, 3082, 3087, 3091, 3100, 3105, 3109, 3111, 3128, 3135, 3167, 3174, 3485, 3511, 3585
Zero-point energy: 273.5 kcal/mol
Entropy at 298.15 K (vibrations below 60 cm^-1 counted as 60): 677.2 J/(mol K)
Rotational constants (GHz): 0.463, 0.100, 0.092